## Conformers of C=C[C@@H]1CCC(=O)[C@@H](C(=O)OC)C1, computed (gas phase, atoms numbered as in the SMILES, hydrogens last, ±0.4 kJ/mol)

conformer: shape, energy above the lowest (kJ/mol)
1: C1-C2-C3-C4 -120°; C6-C8-C9-O10 145°; C8-C9-O11-C12 -178°, 0.0
2: C1-C2-C3-C4 -119°; C6-C8-C9-O10 21°; C8-C9-O11-C12 -179°, 0.4
3: C1-C2-C3-C4 3°; C6-C8-C9-O10 146°; C8-C9-O11-C12 -178°, 1.0
4: C1-C2-C3-C4 3°; C6-C8-C9-O10 22°; C8-C9-O11-C12 -179°, 2.1
5: C1-C2-C3-C4 3°; C6-C8-C9-O10 34°; C8-C9-O11-C12 -178°, 2.2